Computed enthalpies of isomers (gas phase, 298.15 K):

C13H19NO6 (±1.3 kJ/mol)

isomer: relative enthalpy (kJ/mol)
COC(=O)[C@@H]1[C@H](/C=N/O)[C@@H]2OCCC[C@H]2[C@H]1C(=O)OC: 1.8
COC(=O)[C@@H]1[C@@H](/C=N\O)[C@@H]2OCCC[C@H]2[C@H]1C(=O)OC: 1.0
COC(=O)[C@@H]1[C@@H](/C=N/O)[C@@H]2OCCC[C@H]2[C@H]1C(=O)OC: 0.4
COC(=O)[C@@H]1[C@@H](/C=N/O)[C@H]2OCCC[C@@H]2[C@H]1C(=O)OC: 0.0

C4H3ClF2 (±1.4 kJ/mol)

FC(F)[C@@H]1C=C1Cl: 6.4
FC(F)C1=C[C@@H]1Cl: 0.0

C9H9ClFN (±0.9 kJ/mol)

Fc1ccc(C/N=C\CCl)cc1: 17.3
Fc1ccc(C/N=C/CCl)cc1: 0.0

C12H20N2O3SSi (±1.2 kJ/mol)

C[Si](C)(C)[C@@H](O)[C@H]1CNC[C@H]1C(=O)Oc1ccsn1: 9.5
C[Si](C)(C)[C@@H](O)[C@@H]1CNC[C@H]1C(=O)Oc1ccsn1: 9.4
C[Si](C)(C)[C@@H](O)[C@H]1CNC[C@@H]1C(=O)Oc1ccsn1: 9.2
C[Si](C)(C)[C@@H](O)[C@@H]1CNC[C@@H]1C(=O)Oc1ccsn1: 0.0

C9H17NS (±0.9 kJ/mol)

CC(C)[C@@]12CSC[C@H]1CCN2: 46.2
CC(C)[C@@]12CSC[C@@H]1CCN2: 0.0

C5H9F3NP (±1.9 kJ/mol)

CP(C)[C@@H]1N[C@H]1C(F)(F)F: 66.4
CP(C)[N@@]1C[C@@H]1C(F)(F)F: 50.3
CP(C)C(=N)CC(F)(F)F: 0.0

C4H6BrN (±1.2 kJ/mol)

NCC=C=CBr: 97.8
C#CC[C@@H](N)Br: 63.3
C/N=C/C=C/Br: 24.8
N/C=C/C=C\Br: 0.5
C=C(Br)/C=C/N: 0.0

C9H8N6O3S (±3 kJ/mol)

CC(=O)Nc1ncnc(S(=O)(=O)c2ccnnc2)n1: 115.3
CC(=O)Nc1cccc(Sc2nnn(C(=O)O)n2)n1: 21.2
NNc1sncc1C(=O)OC(=O)Nc1cncnc1: 10.6
CC(=O)c1c(C(=O)Nc2ncns2)nnn1C(C)=O: 0.0